Relaxed molecules: computed positions (pm); atoms in no particular order

28
C13H12ClNO
C 225.8 422.6 369.5
H 105.5 194.7 437.9
H -34.5 -412.8 -153.6
H 119.7 270.3 -49.7
H -20.2 -100.1 -221.7
C 53.7 117.4 244.8
C 171.9 347.4 142.5
H -19.4 77.6 -88.2
H -344.6 -180.6 -293.8
Cl 86.7 -337.7 -339.1
C -156.8 -262.6 -245.0
H -110.4 -462.3 -306.9
C 1.9 40.1 10.9
H -310.5 -349.9 -359.8
C 57.7 136.4 106.0
C -277.0 -264.6 -302.6
H 5.0 30.2 286.1
C -18.3 -89.2 40.3
H 6.9 -131.0 136.8
C 168.9 325.9 280.3
H 217.4 437.3 103.3
C 109.2 210.2 331.2
C 116.6 253.5 57.1
C -107.3 -142.6 -171.0
C -65.0 -380.1 -252.6
O -69.1 -184.5 -40.3
N 272.1 500.5 441.7
H -185.3 -66.5 -164.4

Bonds of each atom but hydrogen, with their lengths:
C1: C20 143.3, N27 115.9
C6: C15 140.2, H17 108.1, C22 138.4
C7: C20 139.5, H21 108.1, C23 138.5
Cl10: C25 179.7
C11: C16 133.3, C24 149.4, C25 149.3
C13: H8 108.1, C15 146.4, C18 134.1
C15: C6 140.2, C13 146.4, C23 139.9
C16: H9 108.2, C11 133.3, H14 108.0
C18: C13 134.1, H19 108.1, O26 134.8
C20: C1 143.3, C7 139.5, C22 139.8
C22: H2 107.9, C6 138.4, C20 139.8
C23: H4 108.2, C7 138.5, C15 139.9
C24: H5 109.4, C11 149.4, O26 142.5, H28 109.2
C25: H3 108.6, Cl10 179.7, C11 149.3, H12 108.5
O26: C18 134.8, C24 142.5
N27: C1 115.9

Double bonds: C11=C16, C13=C18
Triple bond: C1#N27
Aromatic bonds: C6:C15, C6:C22, C7:C20, C7:C23, C15:C23, C20:C22

SMILES: C=C(CCl)CO/C=C/c1ccc(C#N)cc1

Atoms in the order of the SMILES: C16, C11, C25, Cl10, C24, O26, C18, C13, C15, C23, C7, C20, C1, N27, C22, C6

30
C13H16S
H 122.7 124.9 154.2
H 235.6 135.0 -68.7
H 163.5 -231.7 37.0
H -116.7 135.9 -198.3
S 70.4 -19.1 -219.8
C 172.0 216.3 121.0
H -202.3 7.9 266.7
C 179.4 220.5 -31.6
C -217.9 -113.3 -299.6
C 87.9 -161.8 225.2
H 31.5 -239.4 -160.0
H -225.9 -240.0 -133.9
C -122.2 -45.1 216.9
H -161.0 -43.2 -359.2
H -210.7 -25.3 22.4
H 232.3 310.8 -63.1
H 115.4 301.1 159.8
C 42.3 221.0 -91.0
H 171.7 -200.2 281.6
H -11.3 -80.1 397.5
H 271.8 219.5 164.7
C -14.3 125.2 -165.2
H -318.2 -137.5 -331.4
C -27.0 -149.9 -136.6
C 83.0 -179.9 87.6
C -14.9 -94.2 290.4
C -166.0 -169.8 -191.0
C -127.0 -63.6 79.1
H -19.4 307.4 -67.8
C -24.7 -131.5 13.1

Bonds of each atom but hydrogen, with their lengths:
S5: C22 176.0, C24 183.1
C6: H1 109.0, C8 152.8, H17 109.1, H21 109.0
C8: H2 108.8, C6 152.8, H16 109.3, C18 149.4
C9: H14 108.2, H23 108.0, C27 133.0
C10: H19 108.1, C25 138.9, C26 139.2
C13: H7 108.2, C26 139.0, C28 139.1
C18: C8 149.4, C22 133.7, H29 108.7
C22: H4 108.1, S5 176.0, C18 133.7
C24: S5 183.1, H11 109.5, C27 150.6, C30 150.8
C25: H3 108.3, C10 138.9, C30 139.6
C26: C10 139.2, C13 139.0, H20 108.1
C27: C9 133.0, H12 108.5, C24 150.6
C28: C13 139.1, H15 108.1, C30 139.4
C30: C24 150.8, C25 139.6, C28 139.4

Double bonds: C9=C27, C18=C22
Aromatic bonds: C10:C25, C10:C26, C13:C26, C13:C28, C25:C30, C28:C30

SMILES: C=C[C@@H](S/C=C\CC)c1ccccc1

Atoms in the order of the SMILES: C9, C27, C24, S5, C22, C18, C8, C6, C30, C25, C10, C26, C13, C28

19
C6H9F2NS
H 97.2 359.3 -108.6
C -101.2 -28.3 -16.1
H -291.8 -37.3 71.5
H 255.1 -18.2 -93.2
C 124.9 270.8 -53.4
C -212.8 -240.3 51.9
N 192.9 41.0 94.5
C 166.4 23.9 -45.5
H -115.7 -289.4 47.0
H 151.0 282.2 50.8
H 220.8 -46.8 135.9
H 109.5 72.0 143.0
C -205.5 -92.8 37.2
H 105.6 143.0 -218.8
C 129.9 152.2 -113.8
F -292.2 -295.0 -44.4
F -270.5 -271.1 171.3
S 38.9 -105.3 -86.5
H -102.6 79.9 -22.7

Bonds of each atom but hydrogen, with their lengths:
C2: C13 133.7, S18 174.7, H19 108.4
C5: H1 107.9, H10 108.0, C15 133.2
C6: H9 108.9, C13 148.4, F16 136.3, F17 136.1
N7: C8 143.5, H11 101.0, H12 101.3
C8: H4 109.2, N7 143.5, C15 149.9, S18 186.1
C13: C2 133.7, H3 108.2, C6 148.4
C15: C5 133.2, C8 149.9, H14 108.2
F16: C6 136.3
F17: C6 136.1
S18: C2 174.7, C8 186.1

Double bonds: C2=C13, C5=C15

SMILES: C=C[C@@H](N)S/C=C\C(F)F

Atoms in the order of the SMILES: C5, C15, C8, N7, S18, C2, C13, C6, F16, F17

31
C13H17N
H 112.4 -121.2 398.1
H 175.2 89.5 104.9
C -23.4 -28.3 -486.9
C 125.8 -33.5 334.6
H -119.0 -146.8 307.7
C 62.4 -11.2 -369.8
H 31.2 -184.7 39.1
C -139.5 92.9 -255.0
H 95.5 54.5 391.6
H 142.8 57.3 -397.2
H -192.0 95.2 -349.6
H -165.9 -73.3 154.3
H 155.7 -2.5 -119.9
H -181.0 179.2 70.2
C 88.7 -171.0 130.6
C -10.9 40.7 -247.9
C -4.5 86.5 -9.1
C 43.6 -46.6 206.6
C 67.7 80.7 122.6
H 232.1 -24.2 311.9
H -139.3 28.2 296.6
H 108.7 -107.3 -347.6
H 38.4 166.9 183.2
H 75.1 -259.8 192.5
C -133.2 139.8 -18.5
H -299.8 184.1 -145.8
C -104.0 -60.2 243.1
N -92.2 -40.7 -579.0
C -200.1 142.7 -140.1
H 194.4 -164.6 104.0
C 55.2 37.9 -125.2

Bonds of each atom but hydrogen, with their lengths:
C3: C6 146.2, N28 115.6
C4: H1 109.1, H9 109.1, C18 152.7, H20 109.1
C6: C3 146.2, H10 109.1, C16 151.4, H22 109.0
C8: H11 108.2, C16 139.0, C29 139.1
C15: H7 108.9, C18 152.6, H24 109.1, H30 109.2
C16: C6 151.4, C8 139.0, C31 139.4
C17: C19 150.3, C25 139.6, C31 139.3
C18: C4 152.7, C15 152.6, C19 154.4, C27 152.7
C19: H2 109.3, C17 150.3, C18 154.4, H23 109.4
C25: H14 108.2, C17 139.6, C29 138.8
C27: H5 109.1, H12 109.0, C18 152.7, H21 109.2
N28: C3 115.6
C29: C8 139.1, C25 138.8, H26 108.1
C31: H13 108.4, C16 139.4, C17 139.3

Triple bond: C3#N28
Aromatic bonds: C8:C16, C8:C29, C16:C31, C17:C25, C17:C31, C25:C29

SMILES: CC(C)(C)Cc1cccc(CC#N)c1

Atoms in the order of the SMILES: C27, C18, C4, C15, C19, C17, C25, C29, C8, C16, C6, C3, N28, C31

14
C3H6BBrO3
H 124.1 -265.9 -46.9
B -27.7 166.0 3.1
C 64.2 -215.6 28.1
C 16.4 -83.5 -20.9
C 20.5 28.9 53.7
O -76.9 173.8 -125.2
H 59.3 16.9 154.0
O -28.4 -91.1 -147.3
Br -86.4 -334.5 63.3
H 8.0 270.5 164.2
O -26.1 281.7 75.5
H 118.1 -206.1 121.5
H -105.5 262.3 -148.8
H -59.6 -3.3 -174.3

Bonds of each atom but hydrogen, with their lengths:
B2: C5 153.9, O6 137.6, O11 136.5
C3: H1 108.4, C4 148.8, Br9 195.1, H12 108.3
C4: C3 148.8, C5 135.0, O8 134.3
C5: B2 153.9, C4 135.0, H7 108.2
O6: B2 137.6, H13 96.0
O8: C4 134.3, H14 97.0
Br9: C3 195.1
O11: B2 136.5, H10 95.7

Double bond: C4=C5

SMILES: OB(O)/C=C(\O)CBr

Atoms in the order of the SMILES: O6, B2, O11, C5, C4, O8, C3, Br9

17
C5H9NO2
C -4.7 159.5 -30.3
C 117.9 166.9 -117.0
C -97.5 41.6 -55.3
H 76.1 -342.4 -37.4
O -28.4 240.3 56.8
O 45.6 -279.1 28.0
H 166.7 69.5 -121.2
H 87.8 192.0 -218.8
C -50.6 -80.0 168.9
H -196.6 68.4 -19.0
H -79.9 17.3 207.3
H -121.4 -155.3 203.3
H 186.1 242.5 -79.3
H 46.8 -107.2 209.0
C -46.6 -78.4 19.3
H -101.3 17.8 -161.5
N -0.1 -173.4 -52.5

Bonds of each atom but hydrogen, with their lengths:
C1: C2 150.3, C3 152.1, O5 121.1
C2: C1 150.3, H7 109.0, H8 109.1, H13 108.6
C3: C1 152.1, H10 108.9, C15 150.2, H16 108.9
O5: C1 121.1
O6: H4 96.0, N17 140.5
C9: H11 108.6, H12 108.9, H14 108.8, C15 149.7
C15: C3 150.2, C9 149.7, N17 127.8
N17: O6 140.5, C15 127.8

Double bonds: C1=O5, C15=N17

SMILES: CC(=O)C/C(C)=N/O

Atoms in the order of the SMILES: C2, C1, O5, C3, C15, C9, N17, O6